## Torsional energies of S=CCC1CC1, calculated (gas phase, the rest relaxed at each angle, atoms numbered as in the SMILES, hydrogens last, from a machine-learned potential, ±0.004 eV)

S1-C2-C3-C4 angle (degrees)	relative energy (eV)
-120	0.000
-60	0.077
0	0.010
60	0.077
120	0.000
180	0.064